# Vibrations, computed (gas phase, harmonic)

## CC/C=C(\O)Cc1ccc(C)cc1, C12H16O

Harmonic vibrations (cm^-1): 21, 27, 30, 55, 69, 136, 159, 202, 271, 283, 328, 334, 366, 377, 415, 428, 478, 516, 566, 650, 658, 722, 764, 782, 818, 826, 856, 861, 883, 924, 956, 967, 988, 1011, 1041, 1055, 1066, 1096, 1126, 1134, 1188, 1202, 1212, 1226, 1244, 1287, 1306, 1329, 1338, 1342, 1358, 1406, 1412, 1418, 1443, 1477, 1495, 1496, 1503, 1506, 1513, 1553, 1623, 1665, 1762, 3029, 3034, 3035, 3040, 3094, 3100, 3106, 3114, 3116, 3129, 3163, 3167, 3169, 3181, 3184, 3793
Zero-point energy: 6.819 eV
Entropy at 298.15 K (vibrations below 60 cm^-1 counted as 60): 493.2 J/(mol K)
Rotational constants (GHz): 1.782, 0.352, 0.324

## CC[C@@H]1Nc2[nH]c(O)nc2[C@@H]2C[C@@H](N)CN[C@]2(/C=N\O)S1, C12H20N6O2S

Harmonic vibrations (cm^-1): 27, 53, 65, 82, 88, 102, 122, 156, 176, 182, 188, 221, 231, 240, 251, 262, 283, 300, 310, 348, 356, 378, 387, 392, 397, 411, 418, 445, 456, 474, 495, 526, 568, 593, 616, 674, 700, 716, 736, 744, 757, 800, 805, 825, 839, 848, 863, 909, 917, 927, 929, 940, 977, 1010, 1044, 1053, 1069, 1071, 1098, 1114, 1131, 1141, 1155, 1182, 1187, 1196, 1206, 1229, 1235, 1254, 1268, 1299, 1308, 1334, 1347, 1356, 1366, 1374, 1378, 1383, 1390, 1399, 1413, 1417, 1430, 1480, 1490, 1490, 1503, 1509, 1517, 1528, 1570, 1638, 1656, 1688, 1696, 2968, 2986, 3032, 3034, 3046, 3050, 3078, 3090, 3094, 3094, 3113, 3121, 3186, 3495, 3528, 3579, 3582, 3675, 3822, 3848
Zero-point energy: 9.270 eV
Entropy at 298.15 K (vibrations below 60 cm^-1 counted as 60): 608.2 J/(mol K)
Rotational constants (GHz): 0.341, 0.267, 0.201

## CC[C@@H]1Nc2[nH]c(O)nc2[C@@H]2C[C@H](N)CN[C@@]2(/C=N/O)S1, C12H20N6O2S

Harmonic vibrations (cm^-1): 15, 53, 70, 83, 94, 108, 123, 158, 166, 188, 201, 218, 227, 240, 250, 260, 282, 286, 309, 328, 345, 366, 373, 394, 412, 419, 429, 440, 451, 461, 513, 521, 545, 569, 577, 656, 680, 719, 728, 747, 766, 791, 819, 831, 854, 870, 892, 915, 927, 947, 962, 974, 1014, 1029, 1040, 1067, 1077, 1086, 1124, 1137, 1148, 1153, 1166, 1172, 1186, 1195, 1217, 1235, 1248, 1265, 1277, 1285, 1298, 1305, 1318, 1339, 1351, 1353, 1374, 1384, 1392, 1412, 1427, 1428, 1447, 1470, 1485, 1489, 1494, 1500, 1504, 1516, 1582, 1628, 1656, 1665, 1693, 2983, 3003, 3027, 3038, 3043, 3050, 3070, 3082, 3084, 3117, 3124, 3127, 3131, 3485, 3488, 3498, 3573, 3679, 3821, 3840
Zero-point energy: 9.265 eV
Entropy at 298.15 K (vibrations below 60 cm^-1 counted as 60): 608.0 J/(mol K)
Rotational constants (GHz): 0.339, 0.256, 0.190

## CC[C@@H]1Nc2[nH]c(O)nc2[C@@H]2C[C@H](N)CN[C@@]2(/C=N\O)S1, C12H20N6O2S

Harmonic vibrations (cm^-1): 18, 57, 75, 91, 100, 120, 138, 158, 174, 202, 218, 220, 235, 238, 247, 265, 286, 306, 309, 339, 371, 384, 393, 398, 421, 446, 452, 476, 488, 528, 556, 571, 578, 645, 675, 689, 724, 730, 745, 758, 791, 818, 824, 838, 855, 856, 876, 911, 925, 946, 969, 986, 1000, 1016, 1039, 1057, 1076, 1085, 1113, 1123, 1137, 1150, 1169, 1178, 1184, 1192, 1208, 1248, 1254, 1266, 1271, 1296, 1300, 1314, 1339, 1344, 1356, 1359, 1367, 1386, 1412, 1418, 1430, 1443, 1472, 1477, 1490, 1495, 1503, 1504, 1516, 1555, 1581, 1629, 1641, 1656, 1658, 2935, 2997, 3040, 3041, 3042, 3050, 3070, 3086, 3100, 3103, 3117, 3131, 3172, 3397, 3497, 3499, 3500, 3585, 3675, 3822
Zero-point energy: 9.298 eV
Entropy at 298.15 K (vibrations below 60 cm^-1 counted as 60): 595.5 J/(mol K)
Rotational constants (GHz): 0.341, 0.267, 0.175

## CC(C)(C)C1(CC(=O)c2ccno2)CCCC1, C14H21NO2

Harmonic vibrations (cm^-1): 24, 42, 74, 96, 109, 144, 180, 197, 212, 223, 224, 246, 270, 303, 333, 342, 359, 396, 410, 426, 463, 479, 496, 534, 557, 620, 639, 663, 691, 792, 798, 837, 849, 865, 884, 919, 921, 929, 932, 943, 947, 949, 960, 965, 990, 994, 1020, 1034, 1037, 1046, 1078, 1086, 1107, 1143, 1194, 1211, 1222, 1243, 1255, 1259, 1265, 1272, 1285, 1303, 1324, 1338, 1350, 1355, 1363, 1369, 1405, 1406, 1434, 1481, 1483, 1491, 1493, 1496, 1499, 1503, 1508, 1516, 1523, 1527, 1528, 1620, 1736, 3033, 3036, 3040, 3040, 3045, 3068, 3071, 3077, 3097, 3101, 3103, 3104, 3110, 3114, 3117, 3120, 3123, 3126, 3134, 3256, 3293
Zero-point energy: 9.004 eV
Entropy at 298.15 K (vibrations below 60 cm^-1 counted as 60): 532.5 J/(mol K)
Rotational constants (GHz): 0.831, 0.312, 0.301